Conformers (computed, gas phase, atoms numbered as in the SMILES, hydrogens last, from a machine-learned potential, ±0.4 kJ/mol):

Cc1ccc(/C=C/C=N\[C@@H]2CO2)cc1

conformer  shape                                                      ΔE (kJ/mol)
1          C4-C5-C6-C7 176°; C6-C7-C8-N9 178°; C8-N9-C10-C11 101°     0.00
2          C4-C5-C6-C7 -3°; C6-C7-C8-N9 179°; C8-N9-C10-C11 100°      0.08
3          C4-C5-C6-C7 -3°; C6-C7-C8-N9 -180°; C8-N9-C10-C11 -126°    6.37
4          C4-C5-C6-C7 -171°; C6-C7-C8-N9 -179°; C8-N9-C10-C11 -120°  6.95

Cc1ccc(/C=C\C=N\[C@@H]2CO2)cc1

conformer  shape                                                    ΔE (kJ/mol)
1          C4-C5-C6-C7 142°; C6-C7-C8-N9 174°; C8-N9-C10-C11 81°    0.00
2          C4-C5-C6-C7 -39°; C6-C7-C8-N9 176°; C8-N9-C10-C11 81°    0.00
3          C4-C5-C6-C7 -142°; C6-C7-C8-N9 -177°; C8-N9-C10-C11 74°  0.03
4          C4-C5-C6-C7 -38°; C6-C7-C8-N9 175°; C8-N9-C10-C11 81°    0.05
5          C4-C5-C6-C7 141°; C6-C7-C8-N9 174°; C8-N9-C10-C11 -151°  5.31

CC(=O)/C=N/OC(=O)C[S@@](C)=O

conformer  shape                                                                                       ΔE (kJ/mol)
1          C1-C2-C4-N5 0°; C4-N5-O6-C7 -170°; N5-O6-C7-O8 0°; O6-C7-C9-S10 -93°; C7-C9-S10-C11 -66°    0.00
2          C1-C2-C4-N5 7°; C4-N5-O6-C7 167°; N5-O6-C7-O8 -179°; O6-C7-C9-S10 -84°; C7-C9-S10-C11 -54°  0.02
3          C1-C2-C4-N5 0°; C4-N5-O6-C7 178°; N5-O6-C7-O8 0°; O6-C7-C9-S10 94°; C7-C9-S10-C11 73°       1.16
4          C1-C2-C4-N5 -1°; C4-N5-O6-C7 -176°; N5-O6-C7-O8 176°; O6-C7-C9-S10 76°; C7-C9-S10-C11 75°   2.06

CC(=O)/C=N\OC(=O)C[S@@](C)=O

conformer  shape                                                                                       ΔE (kJ/mol)
1          C1-C2-C4-N5 74°; C4-N5-O6-C7 -164°; N5-O6-C7-O8 3°; O6-C7-C9-S10 -92°; C7-C9-S10-C11 -63°   0.00
2          C1-C2-C4-N5 -82°; C4-N5-O6-C7 -125°; N5-O6-C7-O8 7°; O6-C7-C9-S10 -72°; C7-C9-S10-C11 -44°  6.67
3          C1-C2-C4-N5 -71°; C4-N5-O6-C7 165°; N5-O6-C7-O8 -3°; O6-C7-C9-S10 95°; C7-C9-S10-C11 -177°  7.01
4          C1-C2-C4-N5 -5°; C4-N5-O6-C7 164°; N5-O6-C7-O8 -3°; O6-C7-C9-S10 92°; C7-C9-S10-C11 -178°   7.15
5          C1-C2-C4-N5 74°; C4-N5-O6-C7 -160°; N5-O6-C7-O8 6°; O6-C7-C9-S10 -36°; C7-C9-S10-C11 -169°  9.91

CCOc1cc2c(Cl)c(C(C)=O)ccc2c(C=O)c1OP(C)C

conformer  shape                                                                                              ΔE (kJ/mol)
1          C1-C2-O3-C4 -178°; C2-O3-C4-C5 -4°; C7-C9-C10-C11 41°; C15-C16-C17-O18 4°; C16-C19-O20-P21 118°    0.00
2          C1-C2-O3-C4 -176°; C2-O3-C4-C5 -7°; C7-C9-C10-C11 -145°; C15-C16-C17-O18 0°; C16-C19-O20-P21 120°  4.07
3          C1-C2-O3-C4 75°; C2-O3-C4-C5 10°; C7-C9-C10-C11 60°; C15-C16-C17-O18 -1°; C16-C19-O20-P21 -120°    6.74
4          C1-C2-O3-C4 178°; C2-O3-C4-C5 3°; C7-C9-C10-C11 42°; C15-C16-C17-O18 16°; C16-C19-O20-P21 85°      7.06

C[S@@](=O)CN(C=O)CCO

conformer  shape                                                                                                                       ΔE (kJ/mol)
1          C1-S2-C4-N5 -50°; S2-C4-N5-C6 95°; C4-N5-C6-O7 -5°; C4-N5-C8-C9 63°; N5-C8-C9-O10 57°; hydrogen bond O10-H···O3 1.87 Å      0.00
2          C1-S2-C4-N5 -50°; S2-C4-N5-C6 96°; C4-N5-C6-O7 -8°; C4-N5-C8-C9 67°; N5-C8-C9-O10 -74°; hydrogen bond O10-H···O3 1.77 Å     1.77
3          C1-S2-C4-N5 178°; S2-C4-N5-C6 -80°; C4-N5-C6-O7 4°; C4-N5-C8-C9 -67°; N5-C8-C9-O10 71°; hydrogen bond O10-H···O3 1.78 Å     4.33
4          C1-S2-C4-N5 -52°; S2-C4-N5-C6 106°; C4-N5-C6-O7 0°; C4-N5-C8-C9 -52°; N5-C8-C9-O10 67°; hydrogen bond O10-H···O3 1.93 Å     9.86
5          C1-S2-C4-N5 -178°; S2-C4-N5-C6 -108°; C4-N5-C6-O7 -1°; C4-N5-C8-C9 55°; N5-C8-C9-O10 -65°; hydrogen bond O10-H···O3 1.91 Å  13.20